Distorted molecules, calculated positions (bohr) and forces (hartree/bohr, ±0.00018). Atoms in the order of the SMILES, hydrogens last

OB(O)[C@@H]1CC[C@@H](c2ccco2)CC1

Energy above the relaxed shape: 0.0302 hartree

29
positions, forces
O 3.561 7.242 2.433 -0.0001 -0.0002 -0.0007
B 3.115 6.132 0.153 0.0007 0.0006 0.0001
O 4.309 7.266 -1.832 -0.0001 0.0001 0.0007
C 1.366 3.721 -0.204 -0.0004 0.0000 0.0005
C 0.204 2.736 2.256 -0.0001 0.0009 0.0000
C -1.515 0.468 1.816 0.0002 0.0007 0.0003
C -0.110 -1.671 0.467 -0.0091 0.0035 -0.0081
C -1.770 -3.897 0.032 -0.0208 -0.0215 -0.0075
C -1.726 -6.322 0.867 -0.0042 -0.0033 -0.0022
C -3.865 -7.560 -0.242 0.0012 -0.0301 0.0110
C -5.043 -5.791 -1.662 -0.0677 -0.1408 -0.0016
O -3.948 -3.813 -1.539 0.1043 0.2000 0.0078
C 1.056 -0.712 -2.002 0.0008 0.0004 0.0004
C 2.766 1.560 -1.547 0.0004 0.0005 -0.0003
H 2.704 6.409 3.789 -0.0002 -0.0002 0.0003
H 3.977 6.449 -3.408 -0.0001 -0.0002 -0.0005
H -0.201 4.292 -1.443 0.0000 0.0000 -0.0001
H 1.724 2.178 3.549 0.0000 -0.0001 0.0001
H -0.869 4.232 3.195 0.0001 -0.0002 -0.0001
H -2.274 -0.226 3.603 -0.0001 -0.0001 0.0000
H -3.126 1.039 0.653 0.0001 -0.0001 -0.0001
H 1.419 -2.322 1.699 -0.0014 -0.0020 -0.0003
H -0.336 -7.126 2.115 -0.0003 -0.0006 0.0001
H -4.438 -9.496 -0.009 0.0013 -0.0004 0.0010
H -6.700 -5.816 -2.832 -0.0040 -0.0068 -0.0005
H -0.469 -0.180 -3.289 -0.0003 0.0000 -0.0001
H 2.107 -2.240 -2.903 -0.0001 0.0000 0.0000
H 4.382 0.980 -0.390 -0.0002 -0.0001 -0.0002
H 3.545 2.199 -3.349 0.0001 0.0000 0.0000

CC(=O)N/C=C/C=C/c1ccc(C#N)cc1

Energy above the relaxed shape: 0.2743 hartree

28
positions, forces
C 8.261 -4.551 7.393 -0.1865 0.0900 0.1191
C 7.204 -2.371 5.538 -0.0597 -0.1295 0.0873
O 8.048 -0.357 5.511 0.0366 0.0762 -0.0258
N 4.770 -3.148 4.877 0.0690 0.2299 -0.0708
C 3.722 -1.430 2.910 -0.0609 -0.1101 0.0603
C 1.384 -2.176 2.125 0.0133 0.1006 -0.0702
C 0.278 -0.107 0.296 -0.1349 -0.2124 0.0116
C -2.026 -0.644 -1.048 0.1320 -0.0349 0.1042
C -3.270 0.836 -2.622 -0.1200 -0.0010 -0.0489
C -2.448 3.073 -3.182 0.0043 0.1811 -0.1069
C -3.710 4.971 -4.982 -0.0705 -0.1520 0.0307
C -6.238 3.894 -6.040 0.1010 0.2125 -0.0282
C -7.716 5.819 -7.576 0.0248 -0.0484 0.0135
N -8.730 7.086 -9.041 -0.0033 0.0074 0.0012
C -7.114 1.922 -5.046 -0.1188 -0.1592 0.0058
C -5.780 0.300 -3.512 0.0220 -0.0460 0.0190
H 9.785 -4.863 6.740 0.2158 -0.0480 -0.0743
H 7.218 -6.337 7.640 -0.0033 0.0134 -0.0062
H 8.437 -3.505 9.524 -0.0028 -0.0313 -0.0629
H 4.458 -4.774 5.083 -0.0393 -0.1564 0.0074
H 4.475 0.373 2.822 0.0172 0.0268 -0.0037
H 0.490 -3.977 2.196 -0.0016 -0.0082 0.0081
H 1.030 1.449 0.063 0.0843 0.1514 -0.0155
H -2.728 -2.377 -0.563 -0.0232 -0.0450 0.0068
H -0.677 3.867 -2.805 0.0280 -0.0017 0.0207
H -3.194 6.699 -5.653 0.0263 0.0432 -0.0084
H -9.079 1.089 -5.930 0.0479 0.0234 0.0296
H -6.490 -1.668 -3.100 0.0021 0.0281 -0.0034

C=C[C@H]([SiH3])C[C@@H](C=C)C1CCC1

Energy above the relaxed shape: 0.0215 hartree

32
positions, forces
C 0.230 7.736 3.071 0.0062 0.0061 -0.0072
C 0.274 5.224 3.473 -0.0201 0.0020 -0.0270
C -1.000 3.351 1.646 0.0268 -0.0041 -0.0044
Si -3.939 2.085 3.263 -0.0082 0.0185 -0.0312
C 1.014 1.212 0.858 -0.0516 0.0086 0.0437
C -0.035 -0.684 -1.035 0.0031 0.0006 0.0270
C -0.724 0.582 -3.369 0.0164 0.0246 -0.0398
C -2.962 0.472 -4.515 0.0139 0.0051 -0.0087
C 1.922 -2.667 -1.442 0.0349 -0.0168 -0.0013
C 1.250 -5.028 -3.023 0.0256 0.0030 -0.0116
C 2.809 -6.647 -1.171 0.0374 0.0055 -0.0192
C 2.640 -4.557 0.798 0.0163 0.0278 -0.0016
H 1.192 9.019 4.388 -0.0071 -0.0055 -0.0065
H -0.593 8.616 1.311 0.0083 -0.0142 0.0235
H 1.123 4.403 5.139 0.0026 0.0022 0.0031
H -1.498 4.355 -0.119 -0.0026 -0.0016 0.0101
H -5.388 0.315 1.570 0.0047 0.0036 0.0079
H -5.580 4.352 3.731 0.0033 -0.0085 0.0020
H -3.194 0.887 5.561 0.0033 -0.0097 0.0169
H 2.673 2.117 0.257 0.0235 0.0121 -0.0157
H 1.474 0.316 2.685 0.0022 -0.0055 -0.0085
H -1.734 -1.588 -0.278 0.0005 -0.0004 0.0031
H 0.843 1.687 -4.299 -0.0165 -0.0114 0.0095
H -3.289 1.330 -6.354 -0.0009 -0.0005 0.0067
H -4.409 -0.600 -3.646 -0.0169 -0.0079 0.0042
H 3.734 -1.776 -2.154 -0.0189 -0.0090 0.0052
H -0.710 -5.443 -2.828 -0.0171 -0.0033 -0.0017
H 1.830 -5.060 -5.039 -0.0071 0.0008 0.0128
H 2.119 -8.490 -0.778 -0.0073 -0.0151 0.0086
H 4.841 -6.868 -1.803 -0.0231 0.0033 0.0032
H 1.033 -4.813 1.987 -0.0129 -0.0010 0.0120
H 4.333 -4.042 2.000 -0.0190 -0.0091 -0.0152

CC(=O)OCC(=O)/C=C\B(O)O

Energy above the relaxed shape: 0.0143 hartree

21
positions, forces
C 3.093 -5.858 -2.448 -0.0171 0.0170 0.0097
C 3.367 -3.101 -1.711 -0.0275 -0.0176 -0.0359
O 4.422 -2.321 0.093 0.0146 0.0140 0.0210
O 2.075 -1.614 -3.418 0.0146 0.0000 0.0119
C 1.974 0.971 -2.727 -0.0157 -0.0108 0.0345
C -0.003 1.362 -0.540 0.0526 0.0514 -0.0591
O -1.214 -0.308 0.206 -0.0469 -0.0708 0.0358
C -0.387 3.966 0.279 0.0271 0.0368 -0.0040
C -2.020 4.459 2.137 0.0027 -0.0059 -0.0161
B -3.697 2.385 3.308 -0.0099 -0.0160 0.0145
O -6.012 1.935 2.262 -0.0074 -0.0046 -0.0006
O -2.896 1.355 5.541 0.0222 0.0264 -0.0166
H 1.134 -6.412 -1.977 0.0106 0.0014 -0.0014
H 4.416 -6.895 -1.338 0.0070 -0.0105 0.0050
H 3.351 -6.138 -4.439 0.0028 -0.0004 -0.0084
H 1.311 1.945 -4.341 -0.0044 0.0127 -0.0167
H 3.741 1.737 -2.036 0.0075 -0.0021 -0.0041
H 0.853 5.497 -0.578 -0.0183 -0.0215 0.0108
H -2.264 6.359 2.700 -0.0009 0.0190 0.0067
H -7.036 0.607 2.993 0.0092 0.0084 -0.0024
H -3.969 0.141 6.194 -0.0227 -0.0271 0.0154

Cc1ccc(CC(=O)N(C)CC#N)cc1

Energy above the relaxed shape: 0.2992 hartree

29
positions, forces
C 0.382 3.874 -6.814 -0.1425 0.0347 0.0242
C 0.097 1.947 -4.718 0.1670 -0.0062 -0.0725
C -1.749 1.470 -3.306 -0.1446 0.0079 0.0571
C -1.982 -0.584 -1.613 0.0908 -0.0265 0.0149
C 0.332 -2.186 -1.183 -0.0648 0.1434 -0.1077
C 0.216 -4.093 0.560 0.1337 0.0611 0.1559
C -1.224 -3.319 3.198 0.1508 0.0513 -0.0951
O -3.206 -4.102 3.571 -0.1015 -0.0351 0.0421
N 0.177 -1.425 4.416 -0.0594 0.0231 0.0522
C 2.534 0.191 3.825 -0.1326 -0.0095 -0.0708
C -1.666 -0.096 6.434 0.1327 -0.1987 0.1031
C -2.850 1.979 5.939 -0.0813 0.1240 -0.0635
N -3.999 3.625 5.028 0.0082 -0.0030 0.0126
C 2.520 -1.487 -2.952 -0.0949 -0.1799 0.2035
C 2.351 0.286 -4.312 0.0102 0.2403 -0.2225
H -0.184 5.915 -6.137 0.0095 -0.0370 -0.0047
H -1.394 3.489 -8.212 0.0472 0.0076 0.0243
H 1.973 4.208 -7.801 0.0594 -0.0086 -0.0289
H -3.416 2.779 -3.535 0.0119 -0.0174 0.0074
H -3.509 -0.573 -0.299 -0.0112 -0.0084 0.0036
H -0.540 -5.533 -0.156 -0.0561 -0.1317 -0.0465
H 2.595 -4.329 1.174 -0.0678 -0.0133 -0.0150
H 1.528 1.728 2.707 0.0288 -0.0029 0.0197
H 3.439 -0.879 2.479 0.0407 -0.0190 -0.0185
H 3.176 0.591 5.551 0.0407 0.0199 0.0577
H -0.243 0.115 8.370 -0.0387 0.0003 -0.0525
H -2.916 -1.873 7.124 0.0203 0.0484 -0.0196
H 3.872 -2.710 -2.583 0.0779 -0.0486 0.0033
H 4.023 0.859 -5.738 -0.0344 -0.0162 0.0361

C[Si](C)(C)C[C@H](O)CO

Energy above the relaxed shape: 0.0383 hartree

25
positions, forces
C -1.072 0.926 4.484 0.0001 0.0007 0.0000
Si 0.794 1.771 1.617 -0.0006 0.0001 0.0005
C 3.978 2.952 2.608 -0.0002 -0.0006 -0.0001
C -0.868 4.266 -0.248 0.0002 -0.0001 0.0000
C 1.304 -1.090 -0.450 0.0007 -0.0037 -0.0026
C -0.922 -1.748 -2.130 -0.0200 0.0120 0.0196
O -3.116 -1.939 -0.590 -0.0166 0.0152 0.0165
C -0.859 -4.234 -3.287 0.1241 0.0118 -0.1008
O -2.764 -4.648 -4.969 -0.0426 -0.0043 -0.0034
H -2.933 0.235 3.944 -0.0002 -0.0001 0.0000
H -1.303 2.558 5.724 0.0000 -0.0002 -0.0002
H -0.131 -0.557 5.565 0.0001 -0.0001 0.0001
H 5.019 1.505 3.648 -0.0001 0.0002 -0.0001
H 5.119 3.502 0.982 0.0002 0.0001 -0.0002
H 3.802 4.598 3.838 -0.0001 -0.0001 0.0000
H -1.075 5.993 0.858 -0.0001 0.0000 0.0001
H 0.170 4.744 -1.964 0.0001 0.0001 -0.0001
H -2.750 3.628 -0.791 -0.0002 0.0000 0.0000
H 2.957 -0.746 -1.644 -0.0004 -0.0003 0.0000
H 1.761 -2.711 0.753 0.0000 0.0002 0.0000
H -1.202 -0.250 -3.535 0.0012 -0.0037 -0.0019
H -4.412 -2.665 -1.640 -0.0008 0.0022 0.0018
H -0.227 -5.721 -2.161 -0.0070 -0.0256 0.0296
H 1.122 -4.057 -4.763 -0.0395 -0.0044 0.0388
H -2.726 -6.341 -5.607 0.0016 0.0010 0.0026